Calculated reaction enthalpies from bond strengths (isolated molecules, 298.15 K, bond dissociation enthalpies in kJ/mol, ±2 kJ/mol):

CSC1CNCCO1 + N (ammonia) → NC1CNCCO1 + CS (methanethiol): ΔH 9.0 kJ/mol
  broken: C-S in CSC1CNCCO1 302.8, N-H in N (ammonia) 448.6
  formed: C-N in NC1CNCCO1 382.1, S-H in CS (methanethiol) 360.3